**Calculated conformers (gas phase, atoms numbered as in the SMILES, hydrogens last, ±0.004 eV)**

**C=C/C=C\O[C@H](C=C)[Si](C)(C)C**

conformer: shape, relative energy (eV)
1: C1-C2-C3-C4 -180°; C3-C4-O5-C6 -179°; C4-O5-C6-C7 -75°; O5-C6-C7-C8 -11°; O5-C6-Si9-C10 -61°, 0.000
2: C1-C2-C3-C4 -179°; C3-C4-O5-C6 172°; C4-O5-C6-C7 -74°; O5-C6-C7-C8 -11°; O5-C6-Si9-C10 56°, 0.000
3: C1-C2-C3-C4 -180°; C3-C4-O5-C6 -173°; C4-O5-C6-C7 -67°; O5-C6-C7-C8 137°; O5-C6-Si9-C10 66°, 0.031
4: C1-C2-C3-C4 -180°; C3-C4-O5-C6 -164°; C4-O5-C6-C7 -144°; O5-C6-C7-C8 -8°; O5-C6-Si9-C10 176°, 0.063

**C=C/C=C/O[C@H](C=C)c1ccc(F)cc1**

1: C1-C2-C3-C4 179°; C3-C4-O5-C6 -3°; C4-O5-C6-C7 -163°; O5-C6-C7-C8 -131°; O5-C6-C9-C10 -147°, 0.000
2: C1-C2-C3-C4 180°; C3-C4-O5-C6 -3°; C4-O5-C6-C7 -165°; O5-C6-C7-C8 124°; O5-C6-C9-C10 -152°, 0.011
3: C1-C2-C3-C4 -179°; C3-C4-O5-C6 1°; C4-O5-C6-C7 -76°; O5-C6-C7-C8 132°; O5-C6-C9-C10 -142°, 0.048
4: C1-C2-C3-C4 -180°; C3-C4-O5-C6 -172°; C4-O5-C6-C7 -172°; O5-C6-C7-C8 124°; O5-C6-C9-C10 -153°, 0.057
5: C1-C2-C3-C4 180°; C3-C4-O5-C6 176°; C4-O5-C6-C7 -76°; O5-C6-C7-C8 -5°; O5-C6-C9-C10 -121°, 0.068

**C=C/C=C\O[C@H](C=C)c1ccc(F)cc1**

1: C1-C2-C3-C4 -178°; C3-C4-O5-C6 -160°; C4-O5-C6-C7 -170°; O5-C6-C7-C8 0°; O5-C6-C9-C10 -135°, 0.000
2: C1-C2-C3-C4 -178°; C3-C4-O5-C6 -173°; C4-O5-C6-C7 -170°; O5-C6-C7-C8 1°; O5-C6-C9-C10 -127°, 0.001
3: C1-C2-C3-C4 179°; C3-C4-O5-C6 171°; C4-O5-C6-C7 -173°; O5-C6-C7-C8 -1°; O5-C6-C9-C10 -133°, 0.005
4: C1-C2-C3-C4 -179°; C3-C4-O5-C6 -177°; C4-O5-C6-C7 -68°; O5-C6-C7-C8 122°; O5-C6-C9-C10 -154°, 0.012
5: C1-C2-C3-C4 -180°; C3-C4-O5-C6 172°; C4-O5-C6-C7 -77°; O5-C6-C7-C8 -5°; O5-C6-C9-C10 69°, 0.012

**C=C/C=C/O[C@H](C=C)c1ccco1**

1: C1-C2-C3-C4 179°; C3-C4-O5-C6 -2°; C4-O5-C6-C7 -166°; O5-C6-C7-C8 2°; O5-C6-C9-C10 43°, 0.000
2: C1-C2-C3-C4 180°; C3-C4-O5-C6 0°; C4-O5-C6-C7 -163°; O5-C6-C7-C8 -135°; O5-C6-C9-C10 -132°, 0.015
3: C1-C2-C3-C4 -180°; C3-C4-O5-C6 1°; C4-O5-C6-C7 -78°; O5-C6-C7-C8 130°; O5-C6-C9-C10 -110°, 0.020
4: C1-C2-C3-C4 180°; C3-C4-O5-C6 -176°; C4-O5-C6-C7 -164°; O5-C6-C7-C8 -124°; O5-C6-C9-C10 21°, 0.029
5: C1-C2-C3-C4 -180°; C3-C4-O5-C6 -173°; C4-O5-C6-C7 -174°; O5-C6-C7-C8 122°; O5-C6-C9-C10 -117°, 0.037